## Electron affinities of radicals (computed, isolated molecules, 298.15 K, from a machine-learned potential, ±1.9 kJ/mol)

| radical | anion | electron affinity (kJ/mol) |
| --- | --- | --- |
| O[N]CC1CCCC1 | O[N-]CC1CCCC1 | 31 |
| [O]NCC1CCCC1 | [O-]NCC1CCCC1 | 53 |
| [NH]CC1CC1N | [NH-]CC1CC1N | 76 |
| [NH]C1CC1CN | [NH-]C1CC1CN | 85 |
| NC[N]Nc1cnno1 | NC[N-]Nc1cnno1 | 137 |
| N#C[CH]C=CC=CN | N#C[CH-]C=CC=CN | 151 |
| N#CCC=CC=C[NH] | N#CCC=CC=C[NH-] | 188 |
| NCC=C[O] | NCC=C[O-] | 190 |
| NCN[N]c1cnno1 | NCN[N-]c1cnno1 | 192 |
| [O]CCCCCF | [O-]CCCCCF | 196 |
| [NH]CNNc1cnno1 | [NH-]CNNc1cnno1 | 197 |
| [CH2]C(=O)OC(C)CBr | [CH2-]C(=O)OC(C)CBr | 200 |
| CC(C)(C[O])[N+](=O)[O-] | CC(C)(C[O-])[N+](=O)[O-] | 257 |